Distorted molecules: calculated positions (bohr) and forces (hartree/bohr, ±0.00018); atoms in the order of the SMILES, hydrogens last

**CS(=O)(=O)O/C=C/CBr**

Energy above the relaxed shape: 0.0155 hartree

16
positions, forces
C -1.812 -3.227 -2.657 -0.0145 -0.0544 -0.0238
S 1.382 -3.418 -1.983 0.0028 0.0939 -0.0260
O 2.223 -5.846 -1.564 0.0099 -0.0490 0.0167
O 2.700 -1.757 -3.682 -0.0071 -0.0161 0.0036
O 1.306 -1.915 0.649 0.0078 -0.0326 0.0146
C 1.158 0.620 0.697 0.0075 0.0493 -0.0180
C 0.071 1.843 2.623 0.0144 -0.0122 0.0073
C 0.113 4.663 2.747 -0.0204 -0.0258 0.0371
Br -3.383 5.854 2.508 -0.0012 0.0038 0.0010
H -2.016 -4.193 -4.548 0.0007 0.0113 0.0182
H -2.845 -4.410 -1.273 0.0044 0.0120 -0.0060
H -2.471 -1.339 -2.812 -0.0016 0.0159 0.0039
H 2.078 1.732 -0.883 -0.0131 -0.0219 0.0163
H -0.508 0.708 4.279 -0.0038 0.0124 -0.0117
H 0.810 5.284 4.596 -0.0036 0.0015 -0.0072
H 1.078 5.555 1.289 0.0177 0.0118 -0.0260

Bond to hydrogen, length, relaxed length, force on H away from its neighbour:
C1–H10 2.133 2.053 -0.0213
C1–H11 2.093 2.050 -0.0129
C1–H12 2.006 2.055 0.0152
C6–H13 2.140 2.042 -0.0290
C7–H14 2.089 2.043 -0.0150
C8–H15 2.071 2.051 -0.0072
C8–H16 1.963 2.049 0.0334

**O=C(Cc1ccccc1)O/N=C/c1ccncc1**

Energy above the relaxed shape: 0.0252 hartree

30
positions, forces
O -2.528 -4.031 1.804 0.0003 0.0000 0.0003
C -2.406 -2.992 -0.192 -0.0009 -0.0004 -0.0004
C -4.576 -2.496 -1.973 -0.0010 -0.0039 0.0031
C -5.681 0.086 -1.459 0.0197 0.0158 -0.0406
C -7.095 0.497 0.726 0.0022 0.0060 -0.0068
C -8.087 2.874 1.237 0.0001 -0.0004 0.0001
C -7.673 4.863 -0.431 0.0040 -0.0070 -0.0032
C -6.259 4.465 -2.608 0.0253 -0.0273 -0.0294
C -5.134 2.050 -3.320 -0.1182 0.0337 0.1817
O -0.251 -1.963 -1.208 0.0007 0.0003 -0.0002
N 1.840 -2.171 0.418 0.0004 0.0000 0.0002
C 3.743 -1.108 -0.617 -0.0009 -0.0004 0.0000
C 6.175 -1.068 0.701 0.0001 0.0000 0.0000
C 6.521 -2.182 3.065 0.0009 -0.0002 0.0005
C 8.893 -2.053 4.170 -0.0008 0.0002 -0.0005
N 10.890 -0.916 3.109 0.0003 0.0000 0.0000
C 10.535 0.140 0.851 0.0003 0.0003 -0.0001
C 8.235 0.117 -0.421 0.0003 0.0001 -0.0002
H -5.976 -3.962 -1.634 0.0004 -0.0008 -0.0001
H -3.921 -2.617 -3.918 0.0000 -0.0001 0.0003
H -7.404 -1.048 2.029 0.0008 -0.0006 -0.0009
H -9.182 3.173 2.934 -0.0004 0.0001 0.0005
H -8.447 6.712 -0.035 0.0008 -0.0003 -0.0012
H -5.933 6.003 -3.913 -0.0020 0.0041 0.0015
H -4.163 1.780 -4.810 0.0683 -0.0191 -0.1050
H 3.593 -0.227 -2.467 0.0002 0.0002 -0.0001
H 4.974 -3.125 4.003 -0.0003 0.0000 0.0001
H 9.219 -2.901 6.000 0.0000 -0.0001 0.0002
H 12.165 1.052 0.016 -0.0004 -0.0002 0.0001
H 8.063 1.007 -2.252 0.0000 0.0000 0.0000

Bond to hydrogen, length, relaxed length, force on H away from its neighbour:
C3–H19 2.055 2.055 0.0003
C3–H20 2.056 2.056 -0.0003
C5–H21 2.045 2.045 -0.0002
C6–H22 2.042 2.042 0.0006
C7–H23 2.043 2.043 -0.0008
C8–H24 2.043 2.043 0.0018
C9–H25 1.799 2.044 0.1267
C12–H26 2.055 2.055 0.0002
C14–H27 2.040 2.040 0.0003
C15–H28 2.043 2.043 0.0002
C17–H29 2.046 2.046 -0.0004
C18–H30 2.043 2.043 0.0000